Calculated bond dissociation enthalpy by substituent (gas phase, 298.15 K, machine-learned potential, ±0.5 kcal/mol)

substituent,molecule,product,bond dissociation enthalpy (kcal/mol)
acetyl,COCC(=O)C(C)=O,[CH2]OC + CC(=O)[C]=O,77.8
methyl,COCC(C)=O,[CH2]OC + C[C]=O,78.9
carboxy,COCC(=O)C(=O)O,[CH2]OC + O=[C]C(=O)O,81.5
fluoromethyl,COCC(=O)CF,[CH2]OC + O=[C]CF,79.2
hydroxymethyl,COCC(=O)CO,[CH2]OC + O=[C]CO,81.8

substituent,molecule,product,bond dissociation enthalpy (kcal/mol)
nitro,CC(=O)Oc1ccc([N+](=O)[O-])o1,CC(=O)Oc1c[c]c([N+](=O)[O-])o1 + [H],122.0
dimethoxyphosphoryloxy,COP(=O)(OC)Oc1ccc(OC(C)=O)o1,COP(=O)(OC)Oc1[c]cc(OC(C)=O)o1 + [H],122.3
phenyl,CC(=O)Oc1ccc(-c2ccccc2)o1,CC(=O)Oc1c[c]c(-c2ccccc2)o1 + [H],119.5
methylsulfonyl,CC(=O)Oc1ccc(S(C)(=O)=O)o1,CC(=O)Oc1c[c]c(S(C)(=O)=O)o1 + [H],121.5
2-hydroxyethyl,CC(=O)Oc1ccc(CCO)o1,CC(=O)Oc1c[c]c(CCO)o1 + [H],119.9

substituent,molecule,product,bond dissociation enthalpy (kcal/mol)
methoxycarbonyl,COC(=O)Cc1cccc(OS(C)(=O)=O)c1,[CH2]C(=O)OC + CS(=O)(=O)Oc1c[c]ccc1,100.0
nitro,CS(=O)(=O)Oc1cccc(C[N+](=O)[O-])c1,CS(=O)(=O)Oc1c[c]ccc1 + [CH2][N+](=O)[O-],102.8
isopropyl,CC(C)Cc1cccc(OS(C)(=O)=O)c1,[CH2]C(C)C + CS(=O)(=O)Oc1c[c]ccc1,104.5
methyl,CCc1cccc(OS(C)(=O)=O)c1,[CH2]C + CS(=O)(=O)Oc1c[c]ccc1,103.2
ethynyl,C#CCc1cccc(OS(C)(=O)=O)c1,C#C[CH2] + CS(=O)(=O)Oc1c[c]ccc1,91.9